Electron affinities of radicals, calculated (isolated molecules, 298.15 K, machine-learned potential, ±2 kJ/mol)

radical                    anion                       electron affinity (kJ/mol)
NC(=O)[C]1NCCO1            NC(=O)[C-]1NCCO1            63
NC(=O)C1[N]CCO1            NC(=O)C1[N-]CCO1            165
COC(=O)[CH]C(O)CP(C)(C)=O  COC(=O)[CH-]C(O)CP(C)(C)=O  217
COc1cccc(C(=O)NC[S])c1     COc1cccc(C(=O)NC[S-])c1     251
COC(=O)CC([O])CP(C)(C)=O   COC(=O)CC([O-])CP(C)(C)=O   276
[NH]C(=O)c1nccc(S)n1       [NH-]C(=O)c1nccc(S)n1       290
[NH]C(=O)C1NCCO1           [NH-]C(=O)C1NCCO1           309
COc1cccc(C(=O)[N]CS)c1     COc1cccc(C(=O)[N-]CS)c1     315
NC(=O)c1nccc([S])n1        NC(=O)c1nccc([S-])n1        333